# Reaction enthalpies from bond strengths, calculated (isolated molecules, 298.15 K, bond dissociation enthalpies in kcal/mol, ±0.5 kcal/mol)

C=COCC(=C)C=O + N -> C=C(N)C=O + C=COC; broken C-C in C=COCC(=C)C=O 102.4, N-H in N 107.2; formed C-N in C=C(N)C=O 107.9, C-H in C=COC 98.5; ΔH 209.6 - 206.4 = 3.2 kcal/mol

Cn1nnc(CO)n1 + Cl -> OCc1nnn(CCl)n1 + [H][H]; broken C-H in Cn1nnc(CO)n1 96.1, Cl-H in Cl 103.0; formed C-Cl in OCc1nnn(CCl)n1 75.1, H-H in [H][H] 104.1; ΔH 199.1 - 179.2 = 19.9 kcal/mol